**Geometry, computed (isolated molecules, Å, at the energy minimum)**

**CO[C@@H](C(N)=O)N(CN)c1cc(Br)c(Cl)c(CO)c1, C11H15BrClN3O3**

Rotational constants (GHz): 0.351, 0.200, 0.152

34
CO[C@@H](C(N)=O)N(CN)c1cc(Br)c(Cl)c(CO)c1
Br 0.726 2.542 3.192
C -0.690 -2.063 1.625
Cl -0.778 4.576 1.144
O 1.616 -1.945 0.807
C 0.542 -1.264 -1.869
H -2.510 3.989 -1.003
N -0.101 -1.079 -0.550
N 1.880 -0.757 -2.026
C 0.077 2.021 1.506
H 2.050 -3.963 0.619
H 0.136 -3.048 -0.070
C 0.270 -2.071 0.415
C -1.017 2.513 -0.587
C 2.167 -3.144 1.336
H 2.461 -1.072 -1.260
C -0.212 0.264 -0.118
H 3.225 -2.955 1.490
H 0.544 -2.339 -2.047
O -0.794 4.416 -2.089
H -2.243 -1.671 0.364
C -1.695 3.480 -1.524
C -0.846 1.188 -0.956
O -0.294 -2.187 2.765
H 0.799 0.028 1.773
H -0.504 5.000 -1.383
H -2.118 2.928 -2.360
H -1.231 0.868 -1.915
C -0.554 2.930 0.666
H -2.667 -1.916 2.024
H 1.697 -3.409 2.280
H -0.088 -0.807 -2.627
H 1.884 0.254 -2.014
N -2.000 -2.006 1.278
C 0.267 0.699 1.116

**CO[C@@H]([C@@H]1CC[C@@H]2SCN[C@H]2C[C@@H]1S(N)(=O)=O)[C@H](O)C=O, C12H22N2O5S2**

Rotational constants (GHz): 0.318, 0.213, 0.160

43
CO[C@@H]([C@@H]1CC[C@@H]2SCN[C@H]2C[C@@H]1S(N)(=O)=O)[C@H](O)C=O
H 2.370 0.581 -1.446
H 0.572 -2.662 -1.522
C -0.260 1.383 0.994
H 0.226 0.411 -2.362
N -1.342 3.756 -0.598
C 1.769 -0.275 -1.125
H 1.004 2.018 3.175
H -0.179 2.416 1.341
C -0.731 -1.002 -1.168
S 3.109 -0.006 2.802
C -0.305 -2.219 -2.010
H -1.688 -0.635 -1.552
O -1.885 -3.661 -3.034
C -0.011 1.416 -0.519
N 0.698 1.051 3.205
C -2.240 -1.444 0.619
H -1.282 1.068 1.195
H 3.302 -0.983 0.166
H -2.837 -2.192 0.091
O -2.605 1.634 -0.905
O -1.062 2.440 -2.686
H 1.718 -1.590 0.606
O -0.007 -1.839 -3.323
H 1.994 -1.067 -1.840
C 0.676 0.526 1.843
H 0.823 2.093 -0.724
H -2.187 3.932 -0.075
H 2.478 1.339 0.923
H -0.596 -2.355 -3.891
H -1.159 4.470 -1.288
H -2.219 -1.693 1.677
H 0.278 -0.486 1.902
H 1.249 -0.686 4.204
C -1.376 -3.279 -2.005
C 2.118 0.385 1.319
S -1.382 2.267 -1.304
H -2.705 -0.468 0.476
O -0.893 -1.440 0.172
C 2.251 -0.703 0.258
H 2.010 0.796 4.822
C 0.298 0.127 -1.310
C 1.672 0.277 3.930
H -1.662 -3.699 -1.031